**Conformers (computed, gas phase, atoms numbered as in the SMILES, hydrogens last, from a machine-learned potential, ±0.4 kJ/mol)**

CP(C)[C@]1(C=O)SCC[C@H]2O[C@H]3SSC[C@@H]3C[C@@H](CN)[C@H]21:

conformer,shape,relative energy (kJ/mol)
1,C1-P2-C4-C5 -61°; P2-C4-C5-O6 -102°; C17-C18-C19-N20 -60°; C18-C19-N20-H43 -57°; P2 on C4 axial; C5 on C4 equatorial; O11 on C10 equatorial; C18 on C21 axial,0.00
2,C1-P2-C4-C5 64°; P2-C4-C5-O6 8°; C17-C18-C19-N20 -68°; C18-C19-N20-H43 -77°; P2 on C4 equatorial; C5 on C4 axial; O11 on C10 axial; C18 on C21 equatorial,2.10
3,C1-P2-C4-C5 160°; P2-C4-C5-O6 22°; C17-C18-C19-N20 -64°; C18-C19-N20-H43 174°,8.10
4,C1-P2-C4-C5 160°; P2-C4-C5-O6 -125°; C17-C18-C19-N20 -61°; C18-C19-N20-H43 76°,11.09

CP(C)[C@]1(C=O)SCC[C@H]2O[C@@H]3SSC[C@H]3C[C@@H](CN)[C@H]21:

conformer,shape,relative energy (kJ/mol)
1,C1-P2-C4-C5 -66°; P2-C4-C5-O6 88°; C17-C18-C19-N20 -61°; C18-C19-N20-H43 175°; P2 on C4 axial; C5 on C4 equatorial; O11 on C10 equatorial; C18 on C21 axial,0.00
2,C1-P2-C4-C5 -64°; P2-C4-C5-O6 -100°; C17-C18-C19-N20 -59°; C18-C19-N20-H43 80°; P2 on C4 axial; C5 on C4 equatorial; O11 on C10 equatorial; C18 on C21 axial,6.93
3,C1-P2-C4-C5 162°; P2-C4-C5-O6 16°; C17-C18-C19-N20 -63°; C18-C19-N20-H43 -153°,11.25
4,C1-P2-C4-C5 65°; P2-C4-C5-O6 103°; C17-C18-C19-N20 -176°; C18-C19-N20-H43 -73°,16.83
5,C1-P2-C4-C5 -77°; P2-C4-C5-O6 35°; C17-C18-C19-N20 -84°; C18-C19-N20-H43 -71°,18.11